# Bond lengths and angles of CN(CCN)[C@@H]1C[C@]2(CNC(C)(C)C)CCSC[C@@H]2N1 (calculated, isolated molecules, atoms numbered as in the SMILES, hydrogens last)

bond,length (Å)
C1-N2,1.452
N2-C3,1.453
C3-C4,1.525
C4-N5,1.459
N2-C6,1.458
C6-C7,1.536
C7-C8,1.530
C8-C9,1.539
C9-N10,1.455
N10-C11,1.472
C11-C12,1.523
C11-C13,1.526
C11-C14,1.530
C8-C15,1.534
C15-C16,1.519
C16-S17,1.804
S17-C18,1.800
C18-C19,1.528
C19-N20,1.472
N20-C6,1.460
C19-C8,1.546

angle,value (degrees)
C1-N2-C3,112.0
C1-N2-C6,110.5
C3-N2-C6,114.5
N2-C3-C4,112.0
C3-C4-N5,114.4
N2-C6-C7,118.0
N2-C6-N20,111.4
C7-C6-N20,103.5
C6-C7-C8,103.0
C7-C8-C9,110.0
C7-C8-C15,114.2
C7-C8-C19,100.9
C9-C8-C15,107.6
C9-C8-C19,107.1